Computed forces (eV/Å, ±0.009) and positions (Å), a distorted molecule. Atoms in the order of the SMILES, hydrogens last

**N#C/C=C\C(F)F**

Energy above the relaxed shape: 3.158 eV

atom Fx Fy Fz x y z
N1 3.092 10.605 2.954 0.503 -2.659 -0.790
C2 -7.055 -24.189 -6.757 0.879 -1.371 -0.430
C3 4.337 11.619 3.213 1.221 -0.262 -0.121
C4 -0.572 1.531 0.465 0.351 0.700 0.190
C5 -0.004 -0.056 -0.005 -1.128 0.509 0.188
F6 0.019 0.009 0.005 -1.691 1.398 -0.668
F7 0.019 0.010 -0.008 -1.613 0.785 1.426
H8 0.235 0.418 0.116 2.285 -0.077 -0.107
H9 -0.067 0.048 0.015 0.698 1.686 0.464
H10 -0.003 0.005 0.000 -1.445 -0.494 -0.093